# Calculated conformers (gas phase, atoms numbered as in the SMILES, hydrogens last, machine-learned potential, ±0.004 eV)

## CC#C/C=C/CC#N

conformer: shape, ΔE (eV)
1: C4-C5-C6-C7 0°, 0.000
2: C4-C5-C6-C7 -123°, 0.033

## C=C(CC#N)CO/C=C/C(C)C

1: C1-C2-C3-C4 -2°; C1-C2-C6-O7 -128°; C2-C6-O7-C8 -177°; C6-O7-C8-C9 -1°; C8-C9-C10-C11 -118°, 0.000
2: C1-C2-C3-C4 -121°; C1-C2-C6-O7 -126°; C2-C6-O7-C8 -178°; C6-O7-C8-C9 -1°; C8-C9-C10-C11 -117°, 0.016
3: C1-C2-C3-C4 -120°; C1-C2-C6-O7 -142°; C2-C6-O7-C8 73°; C6-O7-C8-C9 1°; C8-C9-C10-C11 -118°, 0.043
4: C1-C2-C3-C4 1°; C1-C2-C6-O7 0°; C2-C6-O7-C8 -179°; C6-O7-C8-C9 0°; C8-C9-C10-C11 -119°, 0.053
5: C1-C2-C3-C4 -124°; C1-C2-C6-O7 -3°; C2-C6-O7-C8 -180°; C6-O7-C8-C9 -1°; C8-C9-C10-C11 -120°, 0.056

## C[C@H]1CO[C@H]2CCC[C@H]([Si](C)(C)C)C[C@H]12

1: C8-C9-Si10-C11 61°, 0.000
2: C8-C9-Si10-C11 -175°, 0.015
3: C8-C9-Si10-C11 -74°, 0.071

## C[C@H]1CO[C@H]2CCC[C@@H]([Si](C)(C)C)C[C@@H]12

1: C8-C9-Si10-C11 -169°, 0.000
2: C8-C9-Si10-C11 -63°, 0.114